Geometry (computed, isolated molecules, Å, at the energy minimum)

25
C8H13NO3
H 5.0218 0.8224 1.6561
H -4.4824 -0.4082 0.1621
C -1.8223 0.3828 -0.6183
C 4.0058 0.4334 1.6240
C -4.0744 1.2096 -1.1936
O -0.1034 -1.6645 0.2630
H -2.2402 -0.5849 -0.3826
H 2.4228 -2.0946 -0.1693
N -2.7066 1.3450 -1.0393
C 0.3120 -0.5625 -0.0134
C 2.4863 -1.2596 0.5267
C 3.8794 -0.6821 0.5969
H 2.1439 -1.6059 1.5021
H 4.1631 -0.3211 -0.3927
H 3.7535 0.0703 2.6206
H -2.3597 2.2638 -1.2677
H -5.7397 -0.0681 -1.0444
C -4.6714 -0.1336 -0.8745
C -0.5018 0.5649 -0.4810
H -4.2475 -0.9088 -1.5112
H -0.0117 1.5031 -0.6958
H 3.3351 1.2565 1.3864
O -4.7298 2.1558 -1.5725
H 4.5602 -1.4985 0.8442
O 1.6070 -0.2151 0.0742
SMILES: CCCOC(=O)/C=C/NC(C)=O

19
C6H10O3
H -0.0451 -2.1934 0.5412
H 2.1872 -1.6686 -0.4390
C -1.6816 2.2089 2.0710
H 0.1936 2.1396 1.0750
H 1.3027 -2.8514 -1.3843
C 0.0663 -1.5198 -0.3070
O -1.6619 3.4612 2.5626
O -1.8790 -0.4424 1.1058
H -0.8253 -1.6085 -0.9279
H 0.6105 -1.0645 -2.9986
C -0.7209 1.6300 1.3435
H -2.5869 1.6776 2.3252
C -0.9112 0.2478 0.8895
C 1.3244 -1.7994 -1.0938
O 0.1552 -0.1708 0.1832
H 2.3662 -1.1509 -2.8793
C 1.4572 -0.9187 -2.3274
H -0.8392 3.8902 2.3107
H 1.4880 0.1331 -2.0503
SMILES: CCCOC(=O)/C=C/O

30
C12H15NO2
H -0.7224 2.3231 -0.2565
H -1.8979 2.3761 -3.8719
H -3.7570 -0.0337 -4.2236
H -3.1063 2.2002 -5.1435
C 1.1753 0.2312 1.8036
C -2.4388 1.6536 -4.4797
C -3.2141 0.6815 -3.6028
H -3.9578 1.2158 -3.0097
C 1.9791 0.6506 2.8753
H 3.5198 -3.4072 3.7267
C 2.7014 -0.2430 3.6454
H 2.0366 1.7067 3.1067
H 1.7858 -3.1016 2.0840
O -1.7240 0.8259 -1.7587
C -0.8973 0.2773 -0.8439
C 2.6448 -1.6105 3.3676
H -1.7128 1.1225 -5.0960
H -1.5343 -0.6275 -3.2119
H 0.6715 2.2610 1.5063
N 3.3188 -2.5256 4.1667
C -2.3249 -0.1065 -2.6706
H -2.8845 -0.8456 -2.0992
O -0.6767 -0.9117 -0.8070
H 3.3075 0.1141 4.4678
H 0.5202 -1.5045 0.7217
C 0.4704 1.2825 1.0802
C 1.1251 -1.1458 1.5372
C 1.8444 -2.0436 2.3061
H 4.1147 -2.1565 4.6581
C -0.3669 1.3411 0.0214
SMILES: CCCOC(=O)/C=C\c1ccc(N)cc1

21
C7H10O4
H -0.1887 -1.0383 1.8478
O -1.5061 1.0614 1.1094
H 2.2670 -4.5683 2.6751
H 2.1421 -4.6513 0.8944
H 3.3688 -3.6152 1.6404
H -2.8025 2.3477 -0.7323
C -1.7058 3.5199 -2.1889
C 0.1796 -0.1830 -0.0405
H -1.9366 2.8719 -3.0316
O -0.8646 1.6765 -0.9581
C 1.3792 -2.1545 0.7542
O 1.4129 -2.9499 1.8329
C 2.3647 -4.0167 1.7478
C 0.3745 -1.0791 0.9266
H 0.7438 -0.2244 -0.9611
C -0.8213 0.8972 0.1306
C -1.8085 2.7622 -0.8910
H -1.5627 3.3818 -0.0303
H -0.7032 3.9196 -2.3232
O 2.0786 -2.3061 -0.2160
H -2.4113 4.3488 -2.1865
SMILES: CCOC(=O)/C=C/C(=O)OC

19
C7H9NO2
H 0.1020 -0.3454 2.7220
H -0.9329 1.7296 -3.2814
C 0.0624 2.2056 -1.4386
C -0.0331 -2.5310 2.4799
C -0.0080 2.1914 -2.9430
H 0.8577 -2.7474 3.0718
H -0.7687 2.7483 -0.9917
H 0.8299 1.6398 -3.3634
O 0.0056 0.8367 -0.9954
H -0.8851 -2.6475 3.1518
H 0.0273 3.2124 -3.3193
C -0.1392 -3.5295 1.4181
C -0.0115 -0.7633 0.6890
C 0.0538 0.6732 0.3332
N -0.2233 -4.3021 0.5630
O 0.1390 1.5828 1.1219
C 0.0244 -1.1215 1.9706
H 0.9867 2.6495 -1.0730
H -0.0870 -1.4816 -0.1157
SMILES: CCOC(=O)/C=C/CC#N